Reaction thermochemistry, computed (isolated molecules, 298.15 K, ±0.7 kcal/mol)

reaction	type	ΔH (kcal/mol)
Nc1ccc(N)cc1 + O=C(O)N[N+](=O)[O-] → Nc1ccc(NC(=O)N[N+](=O)[O-])cc1 + water (O)	reverse of the hydrolysis of the C(=O)-N bond	-7.5
N[N+](=O)[O-] + Nc1ccc(NC(=O)O)cc1 → Nc1ccc(NC(=O)N[N+](=O)[O-])cc1 + water (O)	reverse of the hydrolysis of the C(=O)-N bond	3.2
Nc1ccc(NC(=O)N[N+](=O)[O-])cc1Cl + hydrogen chloride (Cl) → Nc1ccc(NC(=O)N[N+](=O)[O-])cc1 + chlorine (ClCl)	reverse of the chlorination of the aromatic ring	29.9
Nc1ccc(NC(=O)N[N+](=O)[O-])c([N+](=O)[O-])c1 + water (O) → Nc1ccc(NC(=O)N[N+](=O)[O-])cc1 + nitric acid (O[N+](=O)[O-])	reverse of the nitration of the aromatic ring with nitric acid	28.1
NB(O)O + O=C(O)NC(F)(F)F → O=C(NB(O)O)NC(F)(F)F + water (O)	reverse of the hydrolysis of the C(=O)-N bond	-6.8
NC(F)(F)F + O=C(O)NB(O)O → O=C(NB(O)O)NC(F)(F)F + water (O)	reverse of the hydrolysis of the C(=O)-N bond	4.8
NBr + O=C(O)NOC(F)(F)F → O=C(NBr)NOC(F)(F)F + water (O)	reverse of the hydrolysis of the C(=O)-N bond	0.1
NOC(F)(F)F + O=C(O)NBr → O=C(NBr)NOC(F)(F)F + water (O)	reverse of the hydrolysis of the C(=O)-N bond	0.9
NBr + O=C(O)Nc1ccc(Cl)cc1 → O=C(NBr)Nc1ccc(Cl)cc1 + water (O)	reverse of the hydrolysis of the C(=O)-N bond	1.7
O=C(NBr)Nc1ccc(Cl)cc1[N+](=O)[O-] + water (O) → O=C(NBr)Nc1ccc(Cl)cc1 + nitric acid (O[N+](=O)[O-])	reverse of the nitration of the aromatic ring with nitric acid	28.6
Nc1ccc(Cl)cc1 + O=C(O)NBr → O=C(NBr)Nc1ccc(Cl)cc1 + water (O)	reverse of the hydrolysis of the C(=O)-N bond	-3.9
O=C(NBr)Nc1ccc(Cl)cc1Cl + hydrogen chloride (Cl) → O=C(NBr)Nc1ccc(Cl)cc1 + chlorine (ClCl)	reverse of the chlorination of the aromatic ring	29.5
NC(F)(F)F + O=C(O)NC1CO1 → O=C(NC1CO1)NC(F)(F)F + water (O)	reverse of the hydrolysis of the C(=O)-N bond	4.6
O=C(NC1OC1Cl)NC(F)(F)F + hydrogen chloride (Cl) → O=C(NC1CO1)NC(F)(F)F + chlorine (ClCl)	reverse of the chlorination of a saturated carbon	31.0
O=C(NC(O)CO)NC(F)(F)F → O=C(NC1CO1)NC(F)(F)F + water (O)	reverse of the opening of the epoxide with water	25.4
aminooxirane (NC1CO1) + O=C(O)NC(F)(F)F → O=C(NC1CO1)NC(F)(F)F + water (O)	reverse of the hydrolysis of the C(=O)-N bond	-2.1
O=C(NCCl)NCc1cccc([N+](=O)[O-])c1 + water (O) → O=C(NCCl)NCc1ccccc1 + nitric acid (O[N+](=O)[O-])	reverse of the nitration of the aromatic ring with nitric acid	30.8
O=C(NCCl)NCc1cccc(Cl)c1 + hydrogen chloride (Cl) → O=C(NCCl)NCc1ccccc1 + chlorine (ClCl)	reverse of the chlorination of the aromatic ring	28.7
O=C(NCCl)NCc1ccc(Cl)cc1 + hydrogen chloride (Cl) → O=C(NCCl)NCc1ccccc1 + chlorine (ClCl)	reverse of the chlorination of the aromatic ring	29.5
O=C(NCCl)NCc1ccc([N+](=O)[O-])cc1 + water (O) → O=C(NCCl)NCc1ccccc1 + nitric acid (O[N+](=O)[O-])	reverse of the nitration of the aromatic ring with nitric acid	30.7